## Effects of one substituent, computed (gas phase, 298.15 K, ±1.9 kJ/mol)

### Bond dissociation enthalpy

| substituent | molecule | product | bond dissociation enthalpy (kJ/mol) |
| --- | --- | --- | --- |
| vinyl | BCC=C | [BH2] + [CH2]C=C | 376 |
| 4-nitrophenyl | BCc1ccc([N+](=O)[O-])cc1 | [BH2] + [CH2]c1ccc([N+](=O)[O-])cc1 | 380 |
| 4-aminophenyl | BCc1ccc(N)cc1 | [BH2] + [CH2]c1ccc(N)cc1 | 384 |
| 4-methoxyphenyl | BCc1ccc(OC)cc1 | [BH2] + [CH2]c1ccc(OC)cc1 | 385 |
| 4-fluorophenyl | BCc1ccc(F)cc1 | [BH2] + [CH2]c1ccc(F)cc1 | 385 |
| 4-pyridyl | BCc1ccncc1 | [BH2] + [CH2]c1ccncc1 | 386 |
| ethynyl | BCC#C | [BH2] + C#C[CH2] | 388 |
| methylthio | BCSC | [BH2] + [CH2]SC | 400 |
| methoxy | BCOC | [BH2] + [CH2]OC | 410 |
| acetyl | BCC(C)=O | [BH2] + [CH2]C(C)=O | 414 |
| oxiranyl | BCC1CO1 | [BH2] + [CH2]C1CO1 | 424 |
| cyclobutyl | BCC1CCC1 | [BH2] + [CH2]C1CCC1 | 426 |
| fluoro | BCF | [BH2] + [CH2]F | 429 |
| 2-hydroxyethyl | BCCCO | [BH2] + [CH2]CCO | 431 |
| benzyl | BCCc1ccccc1 | [BH2] + [CH2]Cc1ccccc1 | 431 |
| isopropyl | BCC(C)C | [BH2] + [CH2]C(C)C | 431 |
| aminomethyl | BCCN | [BH2] + [CH2]CN | 431 |
| tert-butyl | BCC(C)(C)C | [BH2] + [CH2]C(C)(C)C | 432 |
| methylsulfinyl | BCS(C)=O | [BH2] + [CH2]S(C)=O | 435 |
| methoxymethyl | BCCOC | [BH2] + [CH2]COC | 436 |

### Proton affinity

| substituent | molecule | product | proton affinity (kJ/mol) |
| --- | --- | --- | --- |
| nitro | CC(=O)OCNC[N+](=O)[O-] | CC(=O)OC[NH2+]C[N+](=O)[O-] | 849 |
| bromo | CC(=O)OCNCBr | CC(=O)OC[NH2+]CBr | 866 |
| trifluoromethyl | CC(=O)OCNCC(F)(F)F | CC(=O)OC[NH2+]CC(F)(F)F | 871 |
| methylsulfonyl | CC(=O)OCNCS(C)(=O)=O | CC(=O)OC[NH2+]CS(C)(=O)=O | 883 |
| hydroxy | CC(=O)OCNCO | CC(=O)OC[NH2+]CO | 900 |
| formyl | CC(=O)OCNCC=O | CC(=O)OC[NH2+]CC=O | 905 |
| ethynyl | C#CCNCOC(C)=O | C#CC[NH2+]COC(C)=O | 909 |
| methoxy | COCNCOC(C)=O | COC[NH2+]COC(C)=O | 909 |
| methylthio | CSCNCOC(C)=O | CSC[NH2+]COC(C)=O | 913 |
| carboxy | CC(=O)OCNCC(=O)O | CC(=O)OC[NH2+]CC(=O)O | 913 |
| H | CNCOC(C)=O | C[NH2+]COC(C)=O | 915 |
| vinyl | C=CCNCOC(C)=O | C=CC[NH2+]COC(C)=O | 925 |
| methyl | CCNCOC(C)=O | CC[NH2+]COC(C)=O | 925 |
| carbamoyl | CC(=O)OCNCC(N)=O | CC(=O)OC[NH2+]CC(N)=O | 929 |
| methoxycarbonyl | COC(=O)CNCOC(C)=O | COC(=O)C[NH2+]COC(C)=O | 930 |
| ethyl | CCCNCOC(C)=O | CCC[NH2+]COC(C)=O | 930 |
| acetyl | CC(=O)CNCOC(C)=O | CC(=O)C[NH2+]COC(C)=O | 931 |
| phenyl | CC(=O)OCNCc1ccccc1 | CC(=O)OC[NH2+]Cc1ccccc1 | 931 |
| cyclopropyl | CC(=O)OCNCC1CC1 | CC(=O)OC[NH2+]CC1CC1 | 933 |
| isopropyl | CC(=O)OCNCC(C)C | CC(=O)OC[NH2+]CC(C)C | 934 |